**Bond dissociation enthalpy by substituent, calculated (gas phase, 298.15 K, ±0.5 kcal/mol)**

substituent,molecule,product,bond dissociation enthalpy (kcal/mol)
trifluoromethoxy,N#CCCC=C=COC(F)(F)F,N#CC[CH]C=C=COC(F)(F)F + [H],87.7
4-aminophenyl,N#CCCC=C=Cc1ccc(N)cc1,N#CC[CH]C=C=Cc1ccc(N)cc1 + [H],87.8
ethyl,CCC=C=CCCC#N,CCC=C=C[CH]CC#N + [H],87.9
H,C=C=CCCC#N,C=C=C[CH]CC#N + [H],88.0
2-hydroxyethyl,N#CCCC=C=CCCO,N#CC[CH]C=C=CCCO + [H],88.0
propargyl,C#CCC=C=CCCC#N,C#CCC=C=C[CH]CC#N + [H],88.1
methoxycarbonyl,COC(=O)C=C=CCCC#N,COC(=O)C=C=C[CH]CC#N + [H],88.3

substituent,molecule,product,bond dissociation enthalpy (kcal/mol)
H,CC(=O)CCNC(C)=O,[CH2]CC(C)=O + CC([NH])=O,98.1
cyclobutyl,CC(=O)CCNC(=O)CC1CCC1,[CH2]CC(C)=O + [NH]C(=O)CC1CCC1,98.8
2-hydroxyethyl,CC(=O)CCNC(=O)CCCO,[CH2]CC(C)=O + [NH]C(=O)CCCO,99.6
methylthio,CSCC(=O)NCCC(C)=O,CSCC([NH])=O + [CH2]CC(C)=O,99.9
2-furyl,CC(=O)CCNC(=O)Cc1ccco1,[CH2]CC(C)=O + [NH]C(=O)Cc1ccco1,100.8
chloro,CC(=O)CCNC(=O)CCl,[CH2]CC(C)=O + [NH]C(=O)CCl,101.3

substituent,molecule,product,bond dissociation enthalpy (kcal/mol)
phenyl,C#Cc1cnc(-c2ccccc2)cn1,C#Cc1cnc(-c2ccccc2)[c]n1 + [H],105.3
amino,C#Cc1cnc(N)cn1,C#Cc1cnc(N)[c]n1 + [H],105.6
tert-butyl,C#Cc1cnc(C(C)(C)C)cn1,C#Cc1cnc(C(C)(C)C)[c]n1 + [H],106.1
aminomethyl,C#Cc1cnc(CN)cn1,C#Cc1cnc(CN)[c]n1 + [H],106.5
vinyl,C#Cc1cnc(C=C)cn1,C#Cc1cnc(C=C)[c]n1 + [H],106.5
methylthio,C#Cc1cnc(SC)cn1,C#Cc1cnc(SC)[c]n1 + [H],106.9
ethyl,C#Cc1cnc(CC)cn1,C#Cc1cnc(CC)[c]n1 + [H],107.0
mercapto,C#Cc1cnc(S)cn1,C#Cc1cnc(S)[c]n1 + [H],107.2
H,C#Cc1cnccn1,C#Cc1cnc[c]n1 + [H],107.5
hydroxy,C#Cc1cnc(O)cn1,C#Cc1cnc(O)[c]n1 + [H],107.9
acetoxy,C#Cc1cnc(OC(C)=O)cn1,C#Cc1cnc(OC(C)=O)[c]n1 + [H],108.0
ethynyl,C#Cc1cnc(C#C)cn1,C#Cc1[c]nc(C#C)cn1 + [H],108.1
fluoro,C#Cc1cnc(F)cn1,C#Cc1cnc(F)[c]n1 + [H],108.3
trifluoromethyl,C#Cc1cnc(C(F)(F)F)cn1,C#Cc1cnc(C(F)(F)F)[c]n1 + [H],108.7
cyano,C#Cc1cnc(C#N)cn1,C#Cc1cnc(C#N)[c]n1 + [H],108.8
methoxycarbonyl,C#Cc1cnc(C(=O)OC)cn1,C#Cc1cnc(C(=O)OC)[c]n1 + [H],109.1
formyl,C#Cc1cnc(C=O)cn1,C#Cc1cnc(C=O)[c]n1 + [H],109.2
nitro,C#Cc1cnc([N+](=O)[O-])cn1,C#Cc1cnc([N+](=O)[O-])[c]n1 + [H],109.6
carboxy,C#Cc1cnc(C(=O)O)cn1,C#Cc1cnc(C(=O)O)[c]n1 + [H],110.1
methylsulfonyl,C#Cc1cnc(S(C)(=O)=O)cn1,C#Cc1cnc(S(C)(=O)=O)[c]n1 + [H],110.1